# Reaction thermochemistry, calculated (isolated molecules, 298.15 K, machine-learned potential, ±0.6 kcal/mol)

| reaction | heat of reaction (kcal/mol) | ΔG (kcal/mol) | log10 K |
| --- | --- | --- | --- |
| FC(F)(F)c1cnco1 + methane, C = Cc1cnco1 + fluoroform, FC(F)F | -1.3 | -2.9 | 2.1 |
| FC(F)(F)c1cnco1 + chlorine, ClCl = FC(F)(F)c1cnc(Cl)o1 + hydrogen chloride, Cl | -24.9 | -24.4 | 17.8 |
| FC(F)c1cnco1 + chlorine, ClCl = FC(F)c1cnc(Cl)o1 + hydrogen chloride, Cl | -26.0 | -25.5 | 18.7 |
| FC(F)c1cnco1 + nitric acid, O[N+](=O)[O-] = O=[N+]([O-])c1ncc(C(F)F)o1 + water, O | -17.9 | -16.7 | 12.2 |
| FCc1cnco1 + nitric acid, O[N+](=O)[O-] = O=[N+]([O-])c1ncoc1CF + water, O | -24.2 | -22.6 | 16.6 |
| FCc1cnco1 + chlorine, ClCl = FCc1cnc(Cl)o1 + hydrogen chloride, Cl | -25.5 | -24.9 | 18.3 |